# Computed bond dissociation enthalpies (gas phase, 298.15 K, some bonds left out, ±0.03 eV)

## CP(C)C(OC(=O)c1nn[nH]n1)C(CO)NO

| bond | radicals formed | bond dissociation enthalpy (eV) |
| --- | --- | --- |
| N-H | CP(C)C(OC(=O)C1=N[N]N=N1)C(CO)NO + [H] (hydrogen atom) | 5.021 |
| C-C | CP(C)C(O[C]=O)C(CO)NO + [c]1nn[nH]n1 | 4.756 |
| O-H | CP(C)C(OC(=O)c1nn[nH]n1)C(C[O])NO + [H] (hydrogen atom) | 4.556 |
| C-H | [CH2]P(C)C(OC(=O)c1nn[nH]n1)C(CO)NO + [H] (hydrogen atom) | 4.305 |
| C-H | CP(C)[C](OC(=O)c1nn[nH]n1)C(CO)NO + [H] (hydrogen atom) | 4.176 |
| C-H | CP(C)C(OC(=O)c1nn[nH]n1)C([CH]O)NO + [H] (hydrogen atom) | 4.166 |
| C-O | [CH2]C(NO)C(OC(=O)c1nn[nH]n1)P(C)C + [OH] (hydroxyl radical) | 4.163 |
| C-H | CP(C)C(OC(=O)c1nn[nH]n1)[C](CO)NO + [H] (hydrogen atom) | 4.036 |
| C-O | CP(C)C([O])C(CO)NO + O=[C]c1nn[nH]n1 | 3.970 |
| C-O | CP(C)[CH]C(CO)NO + [O]C(=O)c1nn[nH]n1 | 3.732 |
| N-H | CP(C)C(OC(=O)c1nn[nH]n1)C(CO)[N]O + [H] (hydrogen atom) | 3.650 |
| C-C | CP(C)[CH]OC(=O)c1nn[nH]n1 + OC[CH]NO | 3.546 |
| C-C | CP(C)C([CH]NO)OC(=O)c1nn[nH]n1 + [CH2]O | 3.539 |
| C-P | [CH3] (methyl radical) + C[P]C(OC(=O)c1nn[nH]n1)C(CO)NO | 3.272 |
| O-H | CP(C)C(OC(=O)c1nn[nH]n1)C(CO)N[O] + [H] (hydrogen atom) | 3.267 |
| C-P | C[P]C + O=C(O[CH]C(CO)NO)c1nn[nH]n1 | 3.092 |
| C-N | CP(C)C([CH]CO)OC(=O)c1nn[nH]n1 + [NH]O | 3.015 |
| N-O | CP(C)C(OC(=O)c1nn[nH]n1)C([NH])CO + [OH] (hydroxyl radical) | 2.798 |

## CP(C)C(Oc1c(O)c(NN)nn1C#N)P(C)C

| bond | radicals formed | bond dissociation enthalpy (eV) |
| --- | --- | --- |
| C-O | CP(C)C(Oc1[c]c(NN)nn1C#N)P(C)C + [OH] (hydroxyl radical) | 4.978 |
| C-O | CP(C)C([O])P(C)C + N#Cn1[c]c(O)c(NN)n1 | 4.326 |
| C-H | [CH2]P(C)C(Oc1c(O)c(NN)nn1C#N)P(C)C + [H] (hydrogen atom) | 4.220 |
| C-N | CP(C)C(OC1=C(O)C(NN)=N[N]1)P(C)C + [C]#N | 4.053 |
| C-N | CP(C)C(Oc1c(O)[c]nn1C#N)P(C)C + [NH]N | 4.020 |
| C-H | CP(C)[C](Oc1c(O)c(NN)nn1C#N)P(C)C + [H] (hydrogen atom) | 3.919 |
| N-H | CP(C)C(Oc1c(O)c(N[NH])nn1C#N)P(C)C + [H] (hydrogen atom) | 3.490 |
| N-H | CP(C)C(Oc1c(O)c([N]N)nn1C#N)P(C)C + [H] (hydrogen atom) | 3.320 |
| C-P | [CH3] (methyl radical) + C[P]C(Oc1c(O)c(NN)nn1C#N)P(C)C | 3.278 |
| O-H | CP(C)C(Oc1c([O])c(NN)nn1C#N)P(C)C + [H] (hydrogen atom) | 3.273 |
| C-P | C[P]C + CP(C)[CH]Oc1c(O)c(NN)nn1C#N | 2.992 |
| N-N | CP(C)C(Oc1c(O)c([NH])nn1C#N)P(C)C + [NH2] (amino radical) | 2.393 |
| C-O | CP(C)[CH]P(C)C + N#Cn1nc(NN)c(O)c1[O] | 1.852 |

## CP(C)C(S)P(CCO)c1ccnn1[Si](C)(C)CCN

| bond | radicals formed | bond dissociation enthalpy (eV) |
| --- | --- | --- |
| C-H | CP(C)C(S)P(CCO)c1[c]cnn1[Si](C)(C)CCN + [H] (hydrogen atom) | 5.172 |
| C-H | CP(C)C(S)P(CCO)c1c[c]nn1[Si](C)(C)CCN + [H] (hydrogen atom) | 5.032 |
| N-Si | CP(C)C(S)P(CCO)C1=CC=N[N]1 + C[Si](C)CCN | 4.929 |
| O-H | CP(C)C(S)P(CC[O])c1ccnn1[Si](C)(C)CCN + [H] (hydrogen atom) | 4.639 |
| C-H | [CH2][Si](C)(CCN)n1nccc1P(CCO)C(S)P(C)C + [H] (hydrogen atom) | 4.414 |
| N-H | CP(C)C(S)P(CCO)c1ccnn1[Si](C)(C)CC[NH] + [H] (hydrogen atom) | 4.396 |
| C-H | CP(C)C(S)P(CCO)c1ccnn1[Si](C)(C)[CH]CN + [H] (hydrogen atom) | 4.280 |
| C-H | CP(C)C(S)P([CH]CO)c1ccnn1[Si](C)(C)CCN + [H] (hydrogen atom) | 4.219 |
| C-P | CP(C)C(S)[P]CCO + C[Si](C)(CCN)n1[c]ccn1 | 4.191 |
| C-H | [CH2]P(C)C(S)P(CCO)c1ccnn1[Si](C)(C)CCN + [H] (hydrogen atom) | 4.170 |
| C-Si | C[Si](CCN)n1nccc1P(CCO)C(S)P(C)C + [CH3] (methyl radical) | 4.140 |
| C-Si | C[Si](C)n1nccc1P(CCO)C(S)P(C)C + [CH2]CN | 4.131 |
| C-O | [CH2]CP(c1ccnn1[Si](C)(C)CCN)C(S)P(C)C + [OH] (hydroxyl radical) | 4.100 |
| C-H | CP(C)C(S)P(CCO)c1ccnn1[Si](C)(C)C[CH]N + [H] (hydrogen atom) | 4.030 |
| C-H | CP(C)C(S)P(C[CH]O)c1ccnn1[Si](C)(C)CCN + [H] (hydrogen atom) | 3.944 |
| C-H | CP(C)[C](S)P(CCO)c1ccnn1[Si](C)(C)CCN + [H] (hydrogen atom) | 3.794 |
| C-N | [CH2]C[Si](C)(C)n1nccc1P(CCO)C(S)P(C)C + [NH2] (amino radical) | 3.793 |
| S-H | CP(C)C([S])P(CCO)c1ccnn1[Si](C)(C)CCN + [H] (hydrogen atom) | 3.710 |
| C-C | [CH2]P(c1ccnn1[Si](C)(C)CCN)C(S)P(C)C + [CH2]O | 3.687 |
| C-C | [CH2][Si](C)(C)n1nccc1P(CCO)C(S)P(C)C + [CH2]N | 3.594 |
| C-P | CP(C)C(S)[P]c1ccnn1[Si](C)(C)CCN + [CH2]CO | 3.237 |
| C-P | [CH3] (methyl radical) + C[P]C(S)P(CCO)c1ccnn1[Si](C)(C)CCN | 3.131 |
| C-S | CP(C)[CH]P(CCO)c1ccnn1[Si](C)(C)CCN + [SH] (sulfanyl radical) | 2.744 |
| C-P | C[P]C + C[Si](C)(CCN)n1nccc1P([CH]S)CCO | 2.712 |
| C-P | CP(C)[CH]S + C[Si](C)(CCN)n1nccc1[P]CCO | 2.614 |

## CP(C)C1(Br)Cc2cnnnc2CC(CCO)C1

| bond | radicals formed | bond dissociation enthalpy (eV) |
| --- | --- | --- |
| C-H | CP(C)C1(Br)Cc2[c]nnnc2CC(CCO)C1 + [H] (hydrogen atom) | 4.650 |
| O-H | CP(C)C1(Br)Cc2cnnnc2CC(CC[O])C1 + [H] (hydrogen atom) | 4.563 |
| C-H | CP(C)C1(Br)Cc2cnnnc2CC([CH]CO)C1 + [H] (hydrogen atom) | 4.325 |
| C-H | [CH2]P(C)C1(Br)Cc2cnnnc2CC(CCO)C1 + [H] (hydrogen atom) | 4.307 |
| C-H | CP(C)C1(Br)[CH]C(CCO)Cc2nnncc2C1 + [H] (hydrogen atom) | 4.220 |
| C-H | CP(C)C1(Br)C[C](CCO)Cc2nnncc2C1 + [H] (hydrogen atom) | 4.142 |
| C-H | CP(C)C1(Br)Cc2cnnnc2CC(C[CH]O)C1 + [H] (hydrogen atom) | 4.100 |
| C-O | [CH2]CC1Cc2nnncc2CC(Br)(P(C)C)C1 + [OH] (hydroxyl radical) | 4.077 |
| C-H | CP(C)C1(Br)Cc2cnnnc2[CH]C(CCO)C1 + [H] (hydrogen atom) | 4.038 |
| C-H | CP(C)C1(Br)[CH]c2cnnnc2CC(CCO)C1 + [H] (hydrogen atom) | 3.854 |
| C-C | CP(C)C1(Br)C[CH]Cc2nnncc2C1 + [CH2]CO | 3.817 |
| C-C | [CH2]C1Cc2nnncc2CC(Br)(P(C)C)C1 + [CH2]O | 3.775 |
| C-P | [CH3] (methyl radical) + C[P]C1(Br)Cc2cnnnc2CC(CCO)C1 | 3.202 |
| C-P | C[P]C + OCCC1C[C](Br)Cc2cnnnc2C1 | 3.012 |
| C-Br | CP(C)[C]1Cc2cnnnc2CC(CCO)C1 + [Br] (bromine atom) | 2.848 |

## CP(C)C1(CN2CC(NN)C2(CCO)C(O)=NO)CCCC1

| bond | radicals formed | bond dissociation enthalpy (eV) |
| --- | --- | --- |
| C-O | CP(C)C1(CN2CC(NN)C2([C]=NO)CCO)CCCC1 + [OH] (hydroxyl radical) | 4.764 |
| O-H | CP(C)C1(CN2CC(NN)C2(CC[O])C(O)=NO)CCCC1 + [H] (hydrogen atom) | 4.573 |
| C-C | CP(C)C1(CN2CC(NN)[C]2CCO)CCCC1 + O[C]=NO | 4.363 |
| C-H | CP(C)C1(CN2CC(NN)C2([CH]CO)C(O)=NO)CCCC1 + [H] (hydrogen atom) | 4.303 |
| C-H | CP(C)C1(CN2CC(NN)C2(CCO)C(O)=NO)C[CH]CC1 + [H] (hydrogen atom) | 4.247 |
| C-H | CP(C)C1(CN2C[C](NN)C2(CCO)C(O)=NO)CCCC1 + [H] (hydrogen atom) | 4.233 |
| C-H | [CH2]P(C)C1(CN2CC(NN)C2(CCO)C(O)=NO)CCCC1 + [H] (hydrogen atom) | 4.180 |
| C-H | CP(C)C1(CN2CC(NN)C2(CCO)C(O)=NO)[CH]CCC1 + [H] (hydrogen atom) | 4.142 |
| C-O | [CH2]CC1(C(O)=NO)C(NN)CN1CC1(P(C)C)CCCC1 + [OH] (hydroxyl radical) | 4.140 |
| C-H | CP(C)C1(CN2[CH]C(NN)C2(CCO)C(O)=NO)CCCC1 + [H] (hydrogen atom) | 4.113 |
| C-H | CP(C)C1(CN2CC(NN)C2(C[CH]O)C(O)=NO)CCCC1 + [H] (hydrogen atom) | 4.030 |
| C-H | CP(C)C1([CH]N2CC(NN)C2(CCO)C(O)=NO)CCCC1 + [H] (hydrogen atom) | 3.940 |
| O-H | CP(C)C1(CN2CC(NN)C2(CCO)C(O)=N[O])CCCC1 + [H] (hydrogen atom) | 3.853 |
| C-C | [CH2]C1(C(O)=NO)C(NN)CN1CC1(P(C)C)CCCC1 + [CH2]O | 3.752 |
| O-H | CP(C)C1(CN2CC(NN)C2(CCO)C([O])=NO)CCCC1 + [H] (hydrogen atom) | 3.673 |
| N-H | CP(C)C1(CN2CC(N[NH])C2(CCO)C(O)=NO)CCCC1 + [H] (hydrogen atom) | 3.569 |
| N-H | CP(C)C1(CN2CC([N]N)C2(CCO)C(O)=NO)CCCC1 + [H] (hydrogen atom) | 3.488 |
| C-N | [CH2]C1(P(C)C)CCCC1 + NNC1C[N]C1(CCO)C(O)=NO | 3.418 |
| C-C | CP(C)C1(CN2CC(NN)[C]2C(O)=NO)CCCC1 + [CH2]CO | 3.365 |
| C-N | CP(C)C1(CN2C[CH]C2(CCO)C(O)=NO)CCCC1 + [NH]N | 3.204 |
| C-P | [CH3] (methyl radical) + C[P]C1(CN2CC(NN)C2(CCO)C(O)=NO)CCCC1 | 3.187 |
| C-C | CP(C)[C]1CCCC1 + [CH2]N1CC(NN)C1(CCO)C(O)=NO | 3.090 |
| C-P | C[P]C + NNC1CN(C[C]2CCCC2)C1(CCO)C(O)=NO | 2.862 |
| N-N | CP(C)C1(CN2CC([NH])C2(CCO)C(O)=NO)CCCC1 + [NH2] (amino radical) | 2.850 |
| N-O | CP(C)C1(CN2CC(NN)C2(CCO)C(=[N])O)CCCC1 + [OH] (hydroxyl radical) | 2.818 |

## CP(C)C1(Cl)CCNC1

| bond | radicals formed | bond dissociation enthalpy (eV) |
| --- | --- | --- |
| C-H | [CH2]P(C)C1(Cl)CCNC1 + [H] (hydrogen atom) | 4.275 |
| C-H | CP(C)C1(Cl)[CH]CNC1 + [H] (hydrogen atom) | 4.176 |
| C-H | CP(C)C1(Cl)C[CH]NC1 + [H] (hydrogen atom) | 4.017 |
| N-H | CP(C)C1(Cl)CC[N]C1 + [H] (hydrogen atom) | 4.015 |
| C-Cl | CP(C)[C]1CCNC1 + [Cl] (chlorine atom) | 3.491 |
| C-P | [CH3] (methyl radical) + C[P]C1(Cl)CCNC1 | 3.275 |
| C-P | C[P]C + Cl[C]1CCNC1 | 3.090 |